# Computed isomers (isolated molecules, 298.15 K)

## C4H9NO2S (±0.016 eV)

isomer,enthalpy above the lowest of these (eV)
NC(=O)C[C@@H](O)CS,0.000
C[S@@](=O)C/C(O)=C/N,1.684

## C10H16S (±0.009 eV)

isomer,enthalpy above the lowest of these (eV)
C1C[C@@H]2CCC[C@@]23CS[C@H]3C1,0.000
C1C[C@@H]2CCC[C@]23CS[C@@H]3C1,0.183
C1C[C@@H]2CCC[C@]23CS[C@H]3C1,1.587
C1C[C@@H]2CCC[C@@]23CS[C@@H]3C1,0.438

## C9H8O2S (±0.02 eV)

isomer,enthalpy above the lowest of these (eV)
O=C(O)C[C@@H]1C=C1c1cccs1,1.485
COC(=O)C#CCc1cccs1,1.645
CC(=O)OC1=C[C@@H]1c1cccs1,2.255
C=CCC(=O)C(=O)c1cccs1,0.785
O=C(O)/C=C/C=C/c1cccs1,0.000

## C8H15P (±0.008 eV)

isomer,enthalpy above the lowest of these (eV)
C=CC/C=C\CP(C)C,0.041
C=CC/C=C/CP(C)C,0.000

## C7H11N (±0.008 eV)

isomer,enthalpy above the lowest of these (eV)
C#C[C@@H]1CC[C@H](N)C1,0.028
C#C[C@@H]1CC[C@@H](N)C1,0.000

## C8H10O (±0.008 eV)

isomer,enthalpy above the lowest of these (eV)
C1=C(C2CC2)[C@@H]1[C@@H]1CO1,0.000
C1=C(C2CC2)[C@@H]1[C@H]1CO1,0.037

## C8H11NO3 (±0.01 eV)

isomer,enthalpy above the lowest of these (eV)
COCC/C(=N\O)c1ccco1,0.034
COCC/C(=N/O)c1ccco1,0.000

## C13H24N2O3S2 (±0.013 eV)

isomer,enthalpy above the lowest of these (eV)
CC(C)[C@@H]1S[C@@H](O[C@H]2CCCN(C)C2)C[C@H]([N+](=O)[O-])S1,0.227
CC(C)[C@@H]1S[C@@H](O[C@@H]2CCCN(C)C2)C[C@@H]([N+](=O)[O-])S1,0.000
CC(C)[C@@H]1S[C@H](O[C@@H]2CCCN(C)C2)C[C@H]([N+](=O)[O-])S1,0.385
CC(C)[C@@H]1S[C@@H](O[C@H]2CCCN(C)C2)C[C@@H]([N+](=O)[O-])S1,0.270